Tautomers, computed (gas phase, 298.15 K, from a machine-learned potential, ±1.5 kJ/mol)

tautomer A: tautomer B, ΔH (A to B) (kJ/mol), ΔG (A to B) (kJ/mol)
COc1n[nH]c(S)n1: COc1nnc(S)[nH]1, 23.4, 22.7
COc1n[nH]c(=S)[nH]1: COc1nnc(S)[nH]1, 40.1, 36.7
COc1nc(=S)[nH][nH]1: COc1nnc(S)[nH]1, -15.7, -19.9
COc1nc(S)n[nH]1: COc1nnc(S)[nH]1, 29.9, 28.5
COc1ncn[nH]1: COc1nnc[nH]1, 27.1, 27.0
COc1nc[nH]n1: COc1nnc[nH]1, 21.5, 20.6